Geometry and vibrations, calculated (isolated molecules, Å, at the energy minimum):

**CO/C=N/C(=O)Cc1ccc(N)cc1, C10H12N2O2**

Harmonic vibrations (cm^-1): 18, 22, 34, 75, 107, 160, 168, 200, 269, 274, 293, 345, 374, 394, 415, 418, 475, 520, 623, 632, 652, 656, 711, 741, 821, 830, 840, 870, 944, 951, 967, 972, 977, 1021, 1035, 1090, 1138, 1148, 1186, 1199, 1215, 1226, 1249, 1305, 1314, 1328, 1344, 1358, 1395, 1472, 1474, 1476, 1494, 1507, 1559, 1634, 1658, 1674, 1676, 1755, 3064, 3070, 3133, 3147, 3149, 3168, 3169, 3184, 3184, 3187, 3566, 3669
Zero-point energy: 552.5 kJ/mol
Entropy at 298.15 K (vibrations below 60 cm^-1 counted as 60): 488.6 J/(mol K)
Rotational constants (GHz): 1.035, 0.404, 0.337

26
C10H12N2O2
C 0.9665 2.5670 0.3915
H 2.1518 3.2540 -2.5715
H 1.6457 -1.0291 -0.8065
H 1.6929 4.3055 -1.3718
O -1.3327 -1.0019 2.8854
C -2.3528 -1.3647 0.3843
C 1.3910 2.3514 -0.9209
N -1.2127 -1.8141 0.7241
C 0.7954 1.4985 1.2596
C -0.6760 -1.2410 1.8969
H -1.4636 -2.5734 -1.7719
H -2.8763 -0.5619 0.8963
C 1.0414 0.1886 0.8496
H 0.7691 3.5758 0.7308
H -2.2652 -3.7421 -0.7097
O -3.0357 -1.8170 -0.6547
N 1.5111 3.4198 -1.8136
C 0.8050 -0.9601 1.7974
H -3.1133 -3.1434 -2.1662
C 1.4561 -0.0206 -0.4629
H 1.3050 -1.8555 1.4301
H 1.1678 -0.7265 2.7956
C -2.4216 -2.8937 -1.3707
C 1.6311 1.0422 -1.3394
H 1.9553 0.8577 -2.3556
H 0.4646 1.6844 2.2737

**CO/C=N\C(=O)Cc1ccc(N)cc1, C10H12N2O2**

Harmonic vibrations (cm^-1): 31, 39, 54, 86, 119, 156, 174, 236, 256, 284, 293, 343, 378, 403, 418, 443, 467, 522, 604, 629, 652, 707, 735, 769, 812, 826, 833, 848, 872, 938, 951, 967, 974, 996, 1035, 1087, 1127, 1146, 1182, 1199, 1207, 1225, 1234, 1304, 1309, 1314, 1342, 1359, 1446, 1472, 1479, 1479, 1505, 1515, 1558, 1632, 1658, 1675, 1734, 1747, 3060, 3071, 3136, 3151, 3169, 3170, 3171, 3177, 3185, 3187, 3567, 3670
Zero-point energy: 553.3 kJ/mol
Entropy at 298.15 K (vibrations below 60 cm^-1 counted as 60): 482.9 J/(mol K)
Rotational constants (GHz): 1.167, 0.472, 0.417

26
C10H12N2O2
C 1.7582 1.4786 1.0432
H 1.4420 0.1456 2.6972
C 0.5381 -1.7683 -1.6187
H 1.7425 2.7348 -0.6989
H -2.7319 1.2081 -0.7189
N 3.0886 1.7498 1.3681
H 3.4266 2.6350 1.0294
O -2.3192 -0.7714 -2.2118
H -0.1044 -1.6073 -2.4805
C -0.8892 0.8364 0.3196
C -1.1204 -2.8721 -0.3020
C -0.3004 0.2794 1.4538
H 1.5457 -2.0205 -1.9285
O 0.0873 -2.8984 -0.8608
C -0.1316 1.7235 -0.4438
H -2.8929 0.1937 0.7316
C 1.0040 0.5908 1.8131
H -0.5657 2.1638 -1.3321
C 1.1724 2.0435 -0.0915
H -0.8682 -0.4122 2.0627
C -2.1759 -0.8126 -1.0088
H 0.5566 -0.8784 -0.9924
N -2.0316 -1.9951 -0.2941
H -1.2765 -3.7906 0.2522
C -2.2660 0.4224 -0.1289
H 3.3121 1.6214 2.3409

**Cc1cc(F)cc(OC(=O)[C@@H]2CCC[C@H]3CS[C@@H]32)c1, C15H17FO2S**

Harmonic vibrations (cm^-1): 7, 32, 42, 44, 54, 103, 121, 172, 202, 222, 227, 244, 276, 295, 305, 312, 333, 370, 418, 459, 505, 509, 534, 536, 547, 552, 590, 649, 677, 689, 721, 753, 809, 823, 850, 857, 863, 886, 889, 916, 936, 955, 976, 987, 1004, 1022, 1033, 1046, 1064, 1070, 1090, 1094, 1121, 1136, 1145, 1164, 1173, 1188, 1205, 1239, 1251, 1255, 1270, 1309, 1311, 1334, 1342, 1347, 1366, 1375, 1384, 1409, 1419, 1434, 1469, 1484, 1491, 1496, 1498, 1504, 1506, 1515, 1648, 1670, 1808, 3022, 3024, 3032, 3043, 3047, 3052, 3068, 3077, 3082, 3086, 3105, 3111, 3133, 3148, 3197, 3202, 3218
Zero-point energy: 769.1 kJ/mol
Entropy at 298.15 K (vibrations below 60 cm^-1 counted as 60): 561.3 J/(mol K)
Rotational constants (GHz): 0.638, 0.199, 0.169

36
C15H17FO2S
H -2.9087 3.4880 -0.6659
C 2.8746 -2.0848 1.5180
H -1.2666 2.3009 -2.0880
H -4.4100 1.6530 0.1012
F 2.8931 -2.7539 2.6819
C 2.8597 -0.7266 -0.8703
H 5.2975 -0.5319 -1.9572
C -0.1473 0.2877 -0.6288
C 5.3684 -0.5535 -0.8715
C -2.5476 -0.3100 -0.3453
O 0.3429 1.1442 0.0539
C -1.5120 0.3149 -1.2646
H 2.8240 -0.1948 -1.8108
H 0.7200 -2.1190 1.3833
C 4.0791 -1.7045 0.9545
H -2.8829 1.6342 -2.2217
H -3.6454 2.4099 1.4993
H 5.6148 0.4537 -0.5341
H -1.5831 2.8126 0.2654
C 1.6525 -1.8122 0.9332
H -1.8284 0.6796 1.3903
H -1.4446 -0.2457 -2.1973
H -3.2462 -0.7660 2.7382
H -4.4757 -0.8435 1.4401
H 5.0024 -1.9514 1.4588
H 6.1910 -1.2090 -0.5926
S -2.3951 -1.8517 0.6458
C -2.7990 0.4891 0.9240
C -2.4681 2.5539 -0.3156
O 0.4685 -0.8902 -0.9180
C 4.0775 -1.0128 -0.2554
H -3.4813 -0.3928 -0.9089
C 1.6794 -1.1270 -0.2699
C -3.4207 -0.6972 1.6691
C -2.0299 1.7413 -1.5464
C -3.4528 1.8153 0.6052

**CC(=O)c1cc(Cl)nnn1, C5H4ClN3O**

Harmonic vibrations (cm^-1): 45, 126, 144, 156, 183, 287, 362, 379, 437, 494, 497, 602, 642, 747, 792, 845, 932, 956, 996, 1015, 1048, 1089, 1158, 1234, 1331, 1354, 1408, 1464, 1474, 1546, 1595, 1768, 3059, 3130, 3177, 3233
Zero-point energy: 237.5 kJ/mol
Entropy at 298.15 K (vibrations below 60 cm^-1 counted as 60): 395.1 J/(mol K)
Rotational constants (GHz): 2.519, 0.709, 0.555

14
C5H4ClN3O
N -0.8044 -1.0164 0.3110
C -0.4336 1.3217 0.5667
C 1.4846 -1.4429 -1.2856
O 1.8444 0.9033 -0.9806
H 0.1557 2.2038 0.3705
C -0.0791 0.0820 0.0729
N -1.8977 -0.9340 1.0416
H 2.3921 -1.3954 -1.8775
Cl -2.1894 2.7679 2.0116
C 1.1656 -0.0761 -0.7678
H 0.6533 -1.8186 -1.8802
N -2.3027 0.2203 1.5506
H 1.6031 -2.1345 -0.4526
C -1.5919 1.3191 1.3194